Deprotonation enthalpies (computed, isolated molecules, 298.15 K, ±2 kJ/mol)

**COCC1NC1N(C)C**

ion formed: atom; deprotonation enthalpy (kJ/mol)
- COCC1[N-]C1N(C)C: N; 1582.9

**COCC1NC1[N+](=O)[O-]**

- COCC1[N-]C1[N+](=O)[O-]: N; 1494.1
- COCC1N[C-]1[N+](=O)[O-]: C; 1519.0

**COCC1NC1c1ccc([N+](=O)[O-])cc1**

- COCC1[N-]C1c1ccc([N+](=O)[O-])cc1: N; 1525.2

**COc1ccc(C2NC2C(C)(C)C)cc1**

- COc1ccc(C2[N-]C2C(C)(C)C)cc1: N; 1572.7

**COc1ccc(C2NC2F)cc1**

- COc1ccc(C2[N-]C2F)cc1: N; 1518.4

**COc1ccc(C2NC2OC)cc1**

- COc1ccc(C2[N-]C2OC)cc1: N; 1551.4

**COc1ccc(C2NC2S(C)=O)cc1**

- COc1ccc(C2[N-]C2S(C)=O)cc1: N; 1508.9
- [CH2-]S(=O)C1NC1c1ccc(OC)cc1: C; 1534.6
- COc1ccc(C2N[C-]2S(C)=O)cc1: C; 1553.6

**COc1ccc(C2NC2c2ccc(Cl)cc2)cc1**

- COc1ccc(C2[N-]C2c2ccc(Cl)cc2)cc1: N; 1532.3